Enthalpies of isomers, calculated (gas phase, 298.15 K)

**C13H16O2 (±3 kJ/mol)**

| isomer | ΔH relative to the lowest isomer listed (kJ/mol) |
| --- | --- |
| O=C1[C@@H](c2ccco2)CC[C@@H]1C1CCC1 | 153.3 |
| COC[C@@H]1CC[C@H](c2ccccc2)C1=O | 65.5 |
| CO[C@@H]1CC[C@H](c2ccc(C)cc2)C1=O | 63.4 |
| CC[C@@H]1CC[C@H](Oc2ccccc2)C1=O | 54.8 |
| CO[C@@H]1C[C@@H](c2ccccc2)CCC1=O | 54.5 |
| CO[C@@H]1CCC(=O)[C@@H](c2ccccc2)C1 | 51.3 |
| O=C1CC[C@@H](c2ccccc2)C[C@H]1CO | 4.4 |
| O=C1CC[C@@H](O)C[C@@H]1Cc1ccccc1 | 0.0 |

**C5H9N7O5 (±1.1 kJ/mol)**

| isomer | ΔH relative to the lowest isomer listed (kJ/mol) |
| --- | --- |
| N[C@@H](OC/C=N\O)OC(=O)N(N)c1nnno1 | 8.2 |
| N[C@@H](OC/C=N/O)OC(=O)N(N)c1nnno1 | 0.0 |

**C16H19NO2 (±1.2 kJ/mol)**

| isomer | ΔH relative to the lowest isomer listed (kJ/mol) |
| --- | --- |
| N[C@@H]1COCC[C@@H]1OCc1ccc2ccccc2c1 | 1.0 |
| N[C@@H]1COCC[C@H]1OCc1ccc2ccccc2c1 | 0.0 |

**C10H16O2 (±0.9 kJ/mol)**

| isomer | ΔH relative to the lowest isomer listed (kJ/mol) |
| --- | --- |
| COC(=O)[C@]12CCC[C@@H]1CCC2 | 46.9 |
| COC(=O)[C@]12CCC[C@H]1CCC2 | 0.0 |

**C12H13F2NO3S (±1.2 kJ/mol)**

| isomer | ΔH relative to the lowest isomer listed (kJ/mol) |
| --- | --- |
| O=S(=O)(C[C@@H]1C[C@@H]1/C=N\O)c1cccc(C(F)F)c1 | 12.9 |
| O=S(=O)(C[C@@H]1C[C@@H]1/C=N/O)c1cccc(C(F)F)c1 | 7.8 |
| O=S(=O)(C[C@@H]1C[C@H]1/C=N\O)c1cccc(C(F)F)c1 | 5.2 |
| O=S(=O)(C[C@@H]1C[C@H]1/C=N/O)c1cccc(C(F)F)c1 | 0.0 |

**C3H7NO2S (±0.7 kJ/mol)**

| isomer | ΔH relative to the lowest isomer listed (kJ/mol) |
| --- | --- |
| C[S@@](=O)/C=N/CO | 3.7 |
| C[S@@](=O)/C=N\CO | 0.0 |

**C17H17N5OS (±4 kJ/mol)**

| isomer | ΔH relative to the lowest isomer listed (kJ/mol) |
| --- | --- |
| C(=N\c1nnon1)/[C@@H]1CC[C@@H](CSc2cccc3ccncc23)C1 | 320.0 |
| Nc1ccc(O[C@@H]2CCSC2)n1/C=N/c1ccc2cnncc2c1 | 208.6 |
| OCCc1cc(CCc2ccnc(Sc3cccnc3)n2)ncn1 | 51.1 |
| CC(=O)Nc1ccc2cccc(Sc3ncc(N)cn3)c2c1CN | 0.0 |

**C6H10O3S (±1.9 kJ/mol)**

| isomer | ΔH relative to the lowest isomer listed (kJ/mol) |
| --- | --- |
| COC(=O)/C(C)=C\[S@@](C)=O | 63.5 |
| CC(=O)O/C=C(\C)[S@@](C)=O | 44.9 |
| CC(=O)/C(C)=C\S(C)(=O)=O | 40.0 |
| C/C(=C/[S@@](C)=O)CC(=O)O | 8.5 |
| CSCC(=O)C[C@@H](O)C=O | 0.0 |